# Bond strengths (calculated, gas phase, 298.15 K, from a machine-learned potential, ±2 kJ/mol)

## CS(=O)(=O)c1oc(NO)nc1Cl

{"bond": "N-O", "radicals_formed": "CS(=O)(=O)c1oc([NH])nc1Cl + [OH]", "bond_dissociation_enthalpy_kj_per_mol": 194}
{"bond": "C-S", "radicals_formed": "[CH3] + O=[S](=O)c1oc(NO)nc1Cl", "bond_dissociation_enthalpy_kj_per_mol": 307}
{"bond": "O-H", "radicals_formed": "CS(=O)(=O)c1oc(N[O])nc1Cl + [H]", "bond_dissociation_enthalpy_kj_per_mol": 327}
{"bond": "N-H", "radicals_formed": "CS(=O)(=O)c1oc([N]O)nc1Cl + [H]", "bond_dissociation_enthalpy_kj_per_mol": 330}
{"bond": "C-S", "radicals_formed": "C[S](=O)=O + ONc1nc(Cl)[c]o1", "bond_dissociation_enthalpy_kj_per_mol": 364}
{"bond": "C-N", "radicals_formed": "CS(=O)(=O)c1o[c]nc1Cl + [NH]O", "bond_dissociation_enthalpy_kj_per_mol": 395}
{"bond": "C-Cl", "radicals_formed": "CS(=O)(=O)c1[c]nc(NO)o1 + [Cl]", "bond_dissociation_enthalpy_kj_per_mol": 418}
{"bond": "C-H", "radicals_formed": "[CH2]S(=O)(=O)c1oc(NO)nc1Cl + [H]", "bond_dissociation_enthalpy_kj_per_mol": 434}

## CSC(=Cc1nnc[nH]1)C1CCCC1

{"bond": "C-S", "radicals_formed": "[CH3] + [S]C(=Cc1nnc[nH]1)C1CCCC1", "bond_dissociation_enthalpy_kj_per_mol": 260}
{"bond": "C-H", "radicals_formed": "CSC(=Cc1nnc[nH]1)[C]1CCCC1 + [H]", "bond_dissociation_enthalpy_kj_per_mol": 328}
{"bond": "C-S", "radicals_formed": "C[S] + [C](=Cc1nnc[nH]1)C1CCCC1", "bond_dissociation_enthalpy_kj_per_mol": 350}
{"bond": "C-C", "radicals_formed": "CS[C]=Cc1nnc[nH]1 + [CH]1CCCC1", "bond_dissociation_enthalpy_kj_per_mol": 381}
{"bond": "N-H", "radicals_formed": "CSC(=CC1=NN=C[N]1)C1CCCC1 + [H]", "bond_dissociation_enthalpy_kj_per_mol": 384}
{"bond": "C-H", "radicals_formed": "[CH2]SC(=Cc1nnc[nH]1)C1CCCC1 + [H]", "bond_dissociation_enthalpy_kj_per_mol": 399}
{"bond": "C-H", "radicals_formed": "CSC(=Cc1nnc[nH]1)C1C[CH]CC1 + [H]", "bond_dissociation_enthalpy_kj_per_mol": 403}
{"bond": "C-H", "radicals_formed": "CSC(=Cc1nnc[nH]1)C1[CH]CCC1 + [H]", "bond_dissociation_enthalpy_kj_per_mol": 404}
{"bond": "C-H", "radicals_formed": "CSC(=[C]c1nnc[nH]1)C1CCCC1 + [H]", "bond_dissociation_enthalpy_kj_per_mol": 450}
{"bond": "C-H", "radicals_formed": "CSC(=Cc1nn[c][nH]1)C1CCCC1 + [H]", "bond_dissociation_enthalpy_kj_per_mol": 496}
{"bond": "C-C", "radicals_formed": "[CH]=C(SC)C1CCCC1 + [c]1nnc[nH]1", "bond_dissociation_enthalpy_kj_per_mol": 527}